Bond strengths (calculated, gas phase, 298.15 K, ±2 kJ/mol)

**C#CC(O)C(O)C=O**

| bond | radicals formed | bond dissociation enthalpy (kJ/mol) |
| --- | --- | --- |
| C-H | [C]#CC(O)C(O)C=O + [H] | 559.0 |
| C-C | [C]#C + O=CC(O)[CH]O | 493.2 |
| O-H | C#CC(O)C([O])C=O + [H] | 458.8 |
| O-H | C#CC([O])C(O)C=O + [H] | 454.7 |
| C-H | C#CC(O)C(O)[C]=O + [H] | 389.0 |
| C-O | C#CC(O)[CH]C=O + [OH] | 378.6 |
| C-O | C#C[CH]C(O)C=O + [OH] | 349.7 |
| C-H | C#C[C](O)C(O)C=O + [H] | 348.9 |
| C-H | C#CC(O)[C](O)C=O + [H] | 342.6 |
| C-C | C#CC(O)[CH]O + [CH]=O | 336.6 |
| C-C | C#C[CH]O + O=C[CH]O | 236.1 |

**OCC(CO)CF**

| bond | radicals formed | bond dissociation enthalpy (kJ/mol) |
| --- | --- | --- |
| C-F | [CH2]C(CO)CO + [F] | 473.6 |
| O-H | [O]CC(CO)CF + [H] | 442.7 |
| C-H | OCC([CH]F)CO + [H] | 419.5 |
| C-H | OC[C](CO)CF + [H] | 412.8 |
| C-O | [OH] + [CH2]C(CO)CF | 401.4 |
| C-H | O[CH]C(CO)CF + [H] | 398.7 |
| C-C | OC[CH]CO + [CH2]F | 387.3 |
| C-C | [CH2]O + OC[CH]CF | 368.4 |

**c1ccc(C2CCNC2)cc1**

| bond | radicals formed | bond dissociation enthalpy (kJ/mol) |
| --- | --- | --- |
| C-H | [c]1ccc(C2CCNC2)cc1 + [H] | 471.9 |
| C-H | [c]1cccc(C2CCNC2)c1 + [H] | 469.8 |
| C-H | [c]1ccccc1C1CCNC1 + [H] | 467.4 |
| C-C | [c]1ccccc1 + [CH]1CCNC1 | 419.2 |
| C-H | [CH]1CNCC1c1ccccc1 + [H] | 407.2 |
| N-H | c1ccc(C2CC[N]C2)cc1 + [H] | 384.0 |
| C-H | [CH]1CC(c2ccccc2)CN1 + [H] | 379.5 |
| C-H | [CH]1NCCC1c1ccccc1 + [H] | 377.3 |
| C-H | c1ccc([C]2CCNC2)cc1 + [H] | 353.1 |

**COc1cc(O)cc2c(C#N)nccc12**

| bond | radicals formed | bond dissociation enthalpy (kJ/mol) |
| --- | --- | --- |
| C-C | COc1cc(O)cc2[c]nccc12 + [C]#N | 528.2 |
| C-H | COc1cc(O)[c]c2c(C#N)nccc12 + [H] | 487.0 |
| C-H | COc1[c]c(O)cc2c(C#N)nccc12 + [H] | 482.8 |
| C-H | COc1cc(O)cc2c(C#N)nc[c]c12 + [H] | 480.1 |
| C-O | COc1c[c]cc2c(C#N)nccc12 + [OH] | 472.9 |
| C-H | COc1cc(O)cc2c(C#N)n[c]cc12 + [H] | 459.0 |
| C-O | C[O] + N#Cc1nccc2[c]cc(O)cc12 | 436.6 |
| C-H | [CH2]Oc1cc(O)cc2c(C#N)nccc12 + [H] | 413.4 |
| O-H | COc1cc([O])cc2c(C#N)nccc12 + [H] | 363.1 |
| C-O | [CH3] + N#Cc1nccc2c([O])cc(O)cc12 | 260.6 |